Geometry of COc1ncnnc1OCC(C)=O, C7H9N3O3 (calculated, gas phase, Å, at the energy minimum)

Rotational constants (GHz): 1.483, 0.547, 0.449

22
COc1ncnnc1OCC(C)=O
C 0.7744 2.8200 -2.5468
O 0.3516 1.5662 -1.9964
C 0.0353 1.5841 -0.7111
N 0.0835 2.6679 0.0066
C -0.2766 2.5178 1.3056
N -0.6612 1.4170 1.8983
N -0.7041 0.2894 1.1442
C -0.3718 0.3539 -0.1119
O -0.4104 -0.7321 -0.8923
C -0.7025 -1.9386 -0.2106
C 0.4281 -2.3621 0.7165
C 0.0733 -3.4436 1.6966
O 1.5200 -1.8550 0.6483
H 1.0047 2.6091 -3.5841
H 1.6522 3.1851 -2.0203
H -0.0221 3.5553 -2.4670
H -0.2437 3.4037 1.9221
H -1.6298 -1.8552 0.3562
H -0.8215 -2.6924 -0.9878
H -0.4947 -4.2398 1.2154
H 0.9753 -3.8431 2.1483
H -0.5599 -3.0076 2.4705